Conformers, computed (isolated molecules, atoms numbered as in the SMILES, hydrogens last, machine-learned potential, ±0.4 kJ/mol)

COC(=O)[C@@]12CCCC[C@]13CCC[C@H]3CC2

| conformer | shape | relative energy (kJ/mol) |
| --- | --- | --- |
| 1 | C1-O2-C3-O4 1°; O2-C3-C5-C6 29° | 0.0 |
| 2 | C1-O2-C3-O4 1°; O2-C3-C5-C6 47° | 2.9 |
| 3 | C1-O2-C3-O4 -1°; O2-C3-C5-C6 -161° | 5.6 |

FC(F)(F)OCCl

| conformer | shape | relative energy (kJ/mol) |
| --- | --- | --- |
| 1 | F1-C2-O5-C6 58°; C2-O5-C6-Cl7 -92° | 0.0 |
| 2 | F1-C2-O5-C6 -60°; C2-O5-C6-Cl7 -180° | 6.4 |

O=Cc1cc(CF)[nH]n1

| conformer | shape | relative energy (kJ/mol) |
| --- | --- | --- |
| 1 | O1-C2-C3-C4 0°; C4-C5-C6-F7 180° | 0.0 |
| 2 | O1-C2-C3-C4 0°; C4-C5-C6-F7 2° | 9.5 |
| 3 | O1-C2-C3-C4 -179°; C4-C5-C6-F7 -180° | 16.6 |
| 4 | O1-C2-C3-C4 -180°; C4-C5-C6-F7 0° | 24.2 |

CC(=O)O[C@@H](O)Cl

| conformer | shape | relative energy (kJ/mol) |
| --- | --- | --- |
| 1 | C1-C2-O4-C5 -176°; C2-O4-C5-O6 -52°; O4-C5-O6-H12 59°; hydrogen bond O6-H···O3 1.97 Å | 0.0 |
| 2 | C1-C2-O4-C5 178°; C2-O4-C5-O6 154°; O4-C5-O6-H12 60° | 5.0 |
| 3 | C1-C2-O4-C5 178°; C2-O4-C5-O6 68°; O4-C5-O6-H12 -72°; hydrogen bond O6-H···O3 2.14 Å | 8.4 |
| 4 | C1-C2-O4-C5 -178°; C2-O4-C5-O6 102°; O4-C5-O6-H12 60° | 8.4 |
| 5 | C1-C2-O4-C5 177°; C2-O4-C5-O6 158°; O4-C5-O6-H12 -66° | 19.3 |